Conformers of FC(F)CC1CC1 (calculated, gas phase, atoms numbered as in the SMILES, hydrogens last, ±0.1 kcal/mol)

conformer: shape | ΔE (kcal/mol)
1: F1-C2-C4-C5 -64°; C2-C4-C5-C6 -153° | 0.00
2: F1-C2-C4-C5 59°; C2-C4-C5-C6 -156° | 0.89
3: F1-C2-C4-C5 -168°; C2-C4-C5-C6 47° | 2.78
4: F1-C2-C4-C5 65°; C2-C4-C5-C6 61° | 3.54